Conformers, computed (gas phase, atoms numbered as in the SMILES, hydrogens last, from a machine-learned potential, ±0.4 kJ/mol):

**O=Cc1cccc(/C=C/Oc2ccccc2)c1**

conformer: shape | relative energy (kJ/mol)
1: O1-C2-C3-C4 180°; C6-C7-C8-C9 -158°; C8-C9-O10-C11 159°; C9-O10-C11-C12 153° | 0.00
2: O1-C2-C3-C4 -1°; C6-C7-C8-C9 22°; C8-C9-O10-C11 -151°; C9-O10-C11-C12 -153° | 0.11
3: O1-C2-C3-C4 -1°; C6-C7-C8-C9 18°; C8-C9-O10-C11 156°; C9-O10-C11-C12 153° | 1.24
4: O1-C2-C3-C4 -180°; C6-C7-C8-C9 -17°; C8-C9-O10-C11 -2°; C9-O10-C11-C12 -88° | 2.08
5: O1-C2-C3-C4 0°; C6-C7-C8-C9 -21°; C8-C9-O10-C11 -3°; C9-O10-C11-C12 -86° | 2.52

**O=C[C@H](S[C@H]1CCS[C@]1(Cl)CCO)[C@@H]1c2ccccc2CO[C@@H]1S**

1: O1-C2-C3-S4 -106°; C2-C3-S4-C5 114°; C3-S4-C5-C6 121°; S8-C9-C11-C12 -59°; C9-C11-C12-O13 -69°; hydrogen bond O13-H···O1 1.91 Å | 0.00
2: O1-C2-C3-S4 -111°; C2-C3-S4-C5 92°; C3-S4-C5-C6 -38°; S8-C9-C11-C12 57°; C9-C11-C12-O13 179° | 10.50
3: O1-C2-C3-S4 -118°; C2-C3-S4-C5 110°; C3-S4-C5-C6 135°; S8-C9-C11-C12 -56°; C9-C11-C12-O13 -171°; hydrogen bond O13-H···O1 2.07 Å | 17.36
4: O1-C2-C3-S4 -29°; C2-C3-S4-C5 92°; C3-S4-C5-C6 -40°; S8-C9-C11-C12 -59°; C9-C11-C12-O13 79° | 20.49
5: O1-C2-C3-S4 -139°; C2-C3-S4-C5 74°; C3-S4-C5-C6 -40°; S8-C9-C11-C12 -63°; C9-C11-C12-O13 76° | 23.96

**CC(C)(C)c1cccc(OCS(C)(=O)=O)c1**

1: C1-C2-C5-C6 -1°; C8-C9-O10-C11 154°; C9-O10-C11-S12 99°; O10-C11-S12-C13 52° | 0.00
2: C1-C2-C5-C6 -57°; C8-C9-O10-C11 24°; C9-O10-C11-S12 -99°; O10-C11-S12-C13 -52° | 2.73
3: C1-C2-C5-C6 1°; C8-C9-O10-C11 25°; C9-O10-C11-S12 -100°; O10-C11-S12-C13 -54° | 3.06

**COC(C[S@](C)=O)(OC)OC(C)=O**

1: C1-O2-C3-C4 -177°; O2-C3-C4-S5 66°; C3-C4-S5-C6 -176°; O2-C3-O8-C9 64°; O2-C3-O10-C11 -172° | 0.00
2: C1-O2-C3-C4 -61°; O2-C3-C4-S5 -47°; C3-C4-S5-C6 -160°; O2-C3-O8-C9 -47°; O2-C3-O10-C11 178° | 1.20
3: C1-O2-C3-C4 172°; O2-C3-C4-S5 151°; C3-C4-S5-C6 -148°; O2-C3-O8-C9 180°; O2-C3-O10-C11 -68° | 2.29
4: C1-O2-C3-C4 -54°; O2-C3-C4-S5 -49°; C3-C4-S5-C6 -89°; O2-C3-O8-C9 -52°; O2-C3-O10-C11 177° | 5.41
5: C1-O2-C3-C4 54°; O2-C3-C4-S5 -89°; C3-C4-S5-C6 -91°; O2-C3-O8-C9 -52°; O2-C3-O10-C11 -65° | 7.97

**FC(F)(F)c1ncc(NCc2nncs2)nn1**

1: F1-C2-C5-N6 179°; C7-C8-N9-C10 178°; C8-N9-C10-C11 -179°; N9-C10-C11-N12 3° | 0.00
2: F1-C2-C5-N6 -179°; C7-C8-N9-C10 -171°; C8-N9-C10-C11 75°; N9-C10-C11-N12 98° | 0.46
3: F1-C2-C5-N6 -180°; C7-C8-N9-C10 167°; C8-N9-C10-C11 -68°; N9-C10-C11-N12 -33° | 3.04
4: F1-C2-C5-N6 -60°; C7-C8-N9-C10 167°; C8-N9-C10-C11 -68°; N9-C10-C11-N12 -48° | 3.11

**NC[C@H]1CN[C@H]2CO[C@@H](S[C@]3(/C=N/O)CCNC3)C[C@H]2C1**

1: H22-N1-C2-C3 59°; N1-C2-C3-C4 172°; O8-C9-S10-C11 -80°; C9-S10-C11-C12 -70°; S10-C11-C12-N13 109° | 0.00
2: H22-N1-C2-C3 -58°; N1-C2-C3-C4 170°; O8-C9-S10-C11 -75°; C9-S10-C11-C12 61°; S10-C11-C12-N13 -138° | 8.00
3: H22-N1-C2-C3 57°; N1-C2-C3-C4 59°; O8-C9-S10-C11 -73°; C9-S10-C11-C12 57°; S10-C11-C12-N13 -127° | 9.48
4: H22-N1-C2-C3 -176°; N1-C2-C3-C4 57°; O8-C9-S10-C11 -68°; C9-S10-C11-C12 -62°; S10-C11-C12-N13 104° | 11.35
5: H22-N1-C2-C3 -60°; N1-C2-C3-C4 58°; O8-C9-S10-C11 74°; C9-S10-C11-C12 78°; S10-C11-C12-N13 -142° | 13.76